Effects of one substituent (calculated, isolated molecules, 298.15 K, machine-learned potential, ±0.5 kcal/mol):

Addition of methanol to the carbonyl group with CO

substituent: molecule; product; reaction enthalpy (kcal/mol)
- silyl: CP(C)CC(=O)C(O)[SiH3]; COC(O)(CP(C)C)C(O)[SiH3]; -6.1
- propargyl: C#CCC(O)C(=O)CP(C)C; C#CCC(O)C(O)(CP(C)C)OC; -7.8
- isopropyl: CC(C)C(O)C(=O)CP(C)C; COC(O)(CP(C)C)C(O)C(C)C; -5.1
- chloromethyl: CP(C)CC(=O)C(O)CCl; COC(O)(CP(C)C)C(O)CCl; -7.3
- H: CP(C)CC(=O)CO; COC(O)(CO)CP(C)C; -8.4

Bond dissociation enthalpy

substituent: molecule; product; bond dissociation enthalpy (kcal/mol)
- formyl: O=CCCCOc1ccccc1; O=C[CH]CCOc1ccccc1 + [H]; 91.4
- tert-butyl: CC(C)(C)CCCOc1ccccc1; CC(C)(C)[CH]CCOc1ccccc1 + [H]; 99.6
- propynyl: CC#CCCCOc1ccccc1; CC#C[CH]CCOc1ccccc1 + [H]; 89.5
- H: CCCOc1ccccc1; [CH2]CCOc1ccccc1 + [H]; 101.7
- 2-hydroxyethyl: OCCCCCOc1ccccc1; OCC[CH]CCOc1ccccc1 + [H]; 97.8

substituent: molecule; product; bond dissociation enthalpy (kcal/mol)
- aminomethyl: NCCC(CN)CC=O; NC[CH]C(CN)CC=O + [H]; 99.3
- amino: NCCC(N)CC=O; NC[CH]C(N)CC=O + [H]; 99.9
- trifluoromethyl: NCCC(CC=O)C(F)(F)F; NC[CH]C(CC=O)C(F)(F)F + [H]; 98.6
- acetamido: CC(=O)NC(CC=O)CCN; CC(=O)NC([CH]CN)CC=O + [H]; 99.4
- H: NCCCCC=O; NC[CH]CCC=O + [H]; 99.3